# Calculated tautomers (gas phase, 298.15 K, machine-learned potential, ±0.3 kcal/mol)

tautomer A,tautomer B,ΔH (A to B) (kcal/mol),ΔG (A to B) (kcal/mol),B at equilibrium (%)
O=C1CCC(F)N1,OC1=NC(F)CC1,13.6,13.7,<1
O=C1CCC(F)N1,OC1=CCC(F)N1,26.2,26.2,<1